Effects of one substituent, computed (isolated molecules, 298.15 K, ±0.5 kcal/mol)

Bond dissociation enthalpy:

substituent: molecule; product; bond dissociation enthalpy (kcal/mol)
methylsulfonyl: CS(=O)(=O)COC(=O)OCN; CS(=O)(=O)COC(=O)O[CH]N + [H]; 98.4
propargyl: C#CCCOC(=O)OCN; C#CCCOC(=O)O[CH]N + [H]; 97.7
allyl: C=CCCOC(=O)OCN; C=CCCOC(=O)O[CH]N + [H]; 97.6
vinyl: C=CCOC(=O)OCN; C=CCOC(=O)O[CH]N + [H]; 97.7
4-aminophenyl: NCOC(=O)OCc1ccc(N)cc1; N[CH]OC(=O)OCc1ccc(N)cc1 + [H]; 99.3
fluoro: NCOC(=O)OCF; N[CH]OC(=O)OCF + [H]; 97.5
H: COC(=O)OCN; COC(=O)O[CH]N + [H]; 97.6

methyl: CCC(=O)N(C)CN; C[CH]C(=O)N(C)CN + [H]; 93.8
methoxycarbonyl: COC(=O)CC(=O)N(C)CN; COC(=O)[CH]C(=O)N(C)CN + [H]; 94.7
hydroxymethyl: CN(CN)C(=O)CCO; CN(CN)C(=O)[CH]CO + [H]; 96.5
fluoro: CN(CN)C(=O)CF; CN(CN)C(=O)[CH]F + [H]; 95.0
ethynyl: C#CCC(=O)N(C)CN; C#C[CH]C(=O)N(C)CN + [H]; 88.3
acetyl: CC(=O)CC(=O)N(C)CN; CC(=O)[CH]C(=O)N(C)CN + [H]; 95.0
4-methylphenyl: Cc1ccc(CC(=O)N(C)CN)cc1; Cc1ccc([CH]C(=O)N(C)CN)cc1 + [H]; 87.1
carbamoyl: CN(CN)C(=O)CC(N)=O; CN(CN)C(=O)[CH]C(N)=O + [H]; 93.6
benzyl: CN(CN)C(=O)CCc1ccccc1; CN(CN)C(=O)[CH]Cc1ccccc1 + [H]; 95.7
methylsulfonyl: CN(CN)C(=O)CS(C)(=O)=O; CN(CN)C(=O)[CH]S(C)(=O)=O + [H]; 101.1
difluoromethyl: CN(CN)C(=O)CC(F)F; CN(CN)C(=O)[CH]C(F)F + [H]; 98.7
formyl: CN(CN)C(=O)CC=O; CN(CN)C(=O)[CH]C=O + [H]; 91.0

Proton affinity:

substituent: molecule; product; proton affinity (kcal/mol)
acetyl: COC(=O)c1cccc(C(=O)OCC(C)=O)c1; COC(=O)c1cccc(C(=[OH+])OCC(C)=O)c1; 206.9
methylthio: COC(=O)c1cccc(C(=O)OCSC)c1; COC(=O)c1cccc(C(=[OH+])OCSC)c1; 204.0
methoxy: COCOC(=O)c1cccc(C(=O)OC)c1; COCOC(=[OH+])c1cccc(C(=O)OC)c1; 204.3
bromo: COC(=O)c1cccc(C(=O)OCBr)c1; COC(=O)c1cccc(C(=[OH+])OCBr)c1; 196.5
mercapto: COC(=O)c1cccc(C(=O)OCS)c1; COC(=O)c1cccc(C(=[OH+])OCS)c1; 200.6
acetoxy: COC(=O)c1cccc(C(=O)OCOC(C)=O)c1; COC(=O)c1cccc(C(=[OH+])OCOC(C)=O)c1; 209.0
tert-butyl: COC(=O)c1cccc(C(=O)OCC(C)(C)C)c1; COC(=O)c1cccc(C(=[OH+])OCC(C)(C)C)c1; 205.9
trifluoromethyl: COC(=O)c1cccc(C(=O)OCC(F)(F)F)c1; COC(=O)c1cccc(C(=[OH+])OCC(F)(F)F)c1; 194.7
methyl: CCOC(=O)c1cccc(C(=O)OC)c1; CCOC(=[OH+])c1cccc(C(=O)OC)c1; 204.1
cyano: COC(=O)c1cccc(C(=O)OCC#N)c1; COC(=O)c1cccc(C(=[OH+])OCC#N)c1; 192.8
cyclopropyl: COC(=O)c1cccc(C(=O)OCC2CC2)c1; COC(=O)c1cccc(C(=[OH+])OCC2CC2)c1; 206.0
ethyl: CCCOC(=O)c1cccc(C(=O)OC)c1; CCCOC(=[OH+])c1cccc(C(=O)OC)c1; 205.2